# Tautomers (calculated, gas phase, 298.15 K, machine-learned potential, ±2 kJ/mol)

tautomer A: tautomer B; ΔH (A to B) (kJ/mol); ΔG (A to B) (kJ/mol)
CC(=O)CN=C1C=CC=C(S)C1: CC(=O)CNc1cccc(S)c1; -102; -102
C=C(O)CN=C1C=CC=C(S)C1: CC(=O)CNc1cccc(S)c1; -143; -147
CC(O)=CNC1=CC=CC(=S)C1: CC(=O)CNc1cccc(S)c1; -122; -122
CC(O)=CNC1=CC(=S)CC=C1: CC(=O)CNc1cccc(S)c1; -111; -112
CC(CCl)OC(O)=COC(F)(F)F: CC(CCl)OC(=O)COC(F)(F)F; -103; -102
C=C(O)c1nccc(N(C)C)n1: CC(=O)c1nccc(N(C)C)n1; -17; -20